Computed bond dissociation enthalpy by substituent (isolated molecules, 298.15 K, ±0.5 kcal/mol):

substituent: molecule, product, bond dissociation enthalpy (kcal/mol)
- methylthio: C=CC(OC(=O)CP(C)C)SC, C=CC([O])SC + CP(C)C[C]=O, 94.4
- mercapto: C=CC(S)OC(=O)CP(C)C, C=CC([O])S + CP(C)C[C]=O, 96.1
- H: C=CCOC(=O)CP(C)C, C=CC[O] + CP(C)C[C]=O, 100.1
- tert-butyl: C=CC(OC(=O)CP(C)C)C(C)(C)C, C=CC([O])C(C)(C)C + CP(C)C[C]=O, 101.0
- carboxy: C=CC(OC(=O)CP(C)C)C(=O)O, C=CC([O])C(=O)O + CP(C)C[C]=O, 101.7
- cyanomethyl: C=CC(CC#N)OC(=O)CP(C)C, C=CC([O])CC#N + CP(C)C[C]=O, 101.9
- phenyl: C=CC(OC(=O)CP(C)C)c1ccccc1, C=CC([O])c1ccccc1 + CP(C)C[C]=O, 102.0

- ethynyl: C#CC(=N)COc1ccccc1, C#C[C]=N + [CH2]Oc1ccccc1, 82.9
- tert-butyl: CC(C)(C)C(=N)COc1ccccc1, CC(C)(C)[C]=N + [CH2]Oc1ccccc1, 84.7
- 4-aminophenyl: N=C(COc1ccccc1)c1ccc(N)cc1, N=[C]c1ccc(N)cc1 + [CH2]Oc1ccccc1, 85.6
- H: N=CCOc1ccccc1, [CH]=N + [CH2]Oc1ccccc1, 85.9
- methoxy: COC(=N)COc1ccccc1, CO[C]=N + [CH2]Oc1ccccc1, 91.8
- hydroxy: N=C(O)COc1ccccc1, N=[C]O + [CH2]Oc1ccccc1, 92.5

- tert-butyl: CC(C)(C)N1CCCCC1, CC(C)(C)N1[CH]CCCC1 + [H], 91.3
- methyl: CN1CCCCC1, CN1[CH]CCCC1 + [H], 92.1
- benzyl: c1ccc(CN2CCCCC2)cc1, [CH]1CCCCN1Cc1ccccc1 + [H], 92.7
- carbamoyl: NC(=O)N1CCCCC1, NC(=O)N1[CH]CCCC1 + [H], 93.5
- acetyl: CC(=O)N1CCCCC1, CC(=O)N1[CH]CCCC1 + [H], 93.6
- mercapto: SN1CCCCC1, SN1[CH]CCCC1 + [H], 93.7
- carboxy: O=C(O)N1CCCCC1, O=C(O)N1[CH]CCCC1 + [H], 94.1
- cyano: N#CN1CCCCC1, N#CN1[CH]CCCC1 + [H], 94.7